# Conformers (computed, gas phase, atoms numbered as in the SMILES, hydrogens last, ±0.4 kJ/mol)

## CN(C)[C@@H]1C[C@H]2COCO[C@@]23[C@H](C1)N(CCO)C[C@H]3NO

conformer,shape,ΔE (kJ/mol)
1,C1-N2-C4-C5 176°; C12-N14-C15-C16 95°; N14-C15-C16-O17 49°; C15-C16-O17-H43 -38°; C18-C19-N20-O21 -72°; N2 on C4 axial; C7 on C6 equatorial; O10 on C11 axial; C19 on C11 equatorial; N14 on C12 equatorial; C5 on C6 axial; C12 on C11 equatorial; C19 on C11 axial; hydrogen bond O17-H···N14 2.14 Å,0.00
2,C1-N2-C4-C5 -77°; C12-N14-C15-C16 -167°; N14-C15-C16-O17 54°; C15-C16-O17-H43 -35°; C18-C19-N20-O21 -57°; hydrogen bond O17-H···N14 2.21 Å,5.32
3,C1-N2-C4-C5 178°; C12-N14-C15-C16 161°; N14-C15-C16-O17 177°; C15-C16-O17-H43 63°; C18-C19-N20-O21 -173°; N2 on C4 axial; C7 on C6 equatorial; O10 on C11 axial; C19 on C11 equatorial; N14 on C12 equatorial; C5 on C6 axial; C12 on C11 equatorial; C19 on C11 axial,5.34
4,C1-N2-C4-C5 -171°; C12-N14-C15-C16 -87°; N14-C15-C16-O17 -50°; C15-C16-O17-H43 38°; C18-C19-N20-O21 -68°; hydrogen bond O17-H···N14 2.18 Å,8.67
5,C1-N2-C4-C5 70°; C12-N14-C15-C16 158°; N14-C15-C16-O17 -55°; C15-C16-O17-H43 38°; C18-C19-N20-O21 -70°; N2 on C4 axial; C7 on C6 equatorial; O10 on C11 axial; C19 on C11 equatorial; N14 on C12 equatorial; C5 on C6 axial; C12 on C11 equatorial; C19 on C11 axial; hydrogen bond O17-H···N14 2.18 Å,13.12

## COC(=O)N1[C@@H](CNc2nnc[nH]2)S[C@@H]2CCC[C@@]21C(C)(C)C

conformer,shape,ΔE (kJ/mol)
1,C1-O2-C3-O4 -1°; O2-C3-N5-C6 176°; N5-C6-C7-N8 -164°; C6-C7-N8-C9 65°; C7-N8-C9-N10 -165°; hydrogen bond N13-H···O4 1.92 Å,0.00
2,C1-O2-C3-O4 1°; O2-C3-N5-C6 179°; N5-C6-C7-N8 -165°; C6-C7-N8-C9 65°; C7-N8-C9-N10 -165°; hydrogen bond N13-H···O4 1.93 Å,5.35
3,C1-O2-C3-O4 -2°; O2-C3-N5-C6 175°; N5-C6-C7-N8 51°; C6-C7-N8-C9 -82°; C7-N8-C9-N10 161°; hydrogen bond N13-H···O4 2.09 Å,7.41
4,C1-O2-C3-O4 -7°; O2-C3-N5-C6 155°; N5-C6-C7-N8 -64°; C6-C7-N8-C9 144°; C7-N8-C9-N10 11°; hydrogen bond N8-H···O4 1.99 Å,12.34
5,C1-O2-C3-O4 1°; O2-C3-N5-C6 -11°; N5-C6-C7-N8 -54°; C6-C7-N8-C9 -174°; C7-N8-C9-N10 136°,16.64

## COC(=O)N1[C@@H](CNc2nnc[nH]2)S[C@H]2CCC[C@@]21C(C)(C)C

conformer,shape,ΔE (kJ/mol)
1,C1-O2-C3-O4 0°; O2-C3-N5-C6 175°; N5-C6-C7-N8 -160°; C6-C7-N8-C9 93°; C7-N8-C9-N10 158°; hydrogen bond N13-H···O4 1.87 Å,0.00
2,C1-O2-C3-O4 -1°; O2-C3-N5-C6 174°; N5-C6-C7-N8 -162°; C6-C7-N8-C9 64°; C7-N8-C9-N10 -164°; hydrogen bond N13-H···O4 1.92 Å,0.46
3,C1-O2-C3-O4 -3°; O2-C3-N5-C6 168°; N5-C6-C7-N8 55°; C6-C7-N8-C9 -82°; C7-N8-C9-N10 163°; hydrogen bond N13-H···O4 2.04 Å,4.53
4,C1-O2-C3-O4 -1°; O2-C3-N5-C6 177°; N5-C6-C7-N8 -59°; C6-C7-N8-C9 95°; C7-N8-C9-N10 28°; hydrogen bond N8-H···O4 2.09 Å,10.04